**Conformers (computed, gas phase, atoms numbered as in the SMILES, hydrogens last, ±0.1 kcal/mol)**

**O=C(O)[C@H]1C[C@@H](F)CO1**

| conformer | shape | energy above the lowest (kcal/mol) |
| --- | --- | --- |
| 1 | O1-C2-O3-H10 -178°; O1-C2-C4-C5 58°; hydrogen bond O3-H···O9 1.93 Å | 0.00 |
| 2 | O1-C2-O3-H10 1°; O1-C2-C4-C5 -111° | 1.38 |
| 3 | O1-C2-O3-H10 -1°; O1-C2-C4-C5 65° | 1.44 |
| 4 | O1-C2-O3-H10 178°; O1-C2-C4-C5 64°; hydrogen bond O3-H···O9 1.92 Å | 2.66 |
| 5 | O1-C2-O3-H10 1°; O1-C2-C4-C5 98° | 3.36 |

**O=C(O)COC(=O)CCl**

| conformer | shape | energy above the lowest (kcal/mol) |
| --- | --- | --- |
| 1 | O1-C2-O3-H10 1°; O1-C2-C4-O5 -3°; C2-C4-O5-C6 -73°; C4-O5-C6-O7 -8°; O5-C6-C8-Cl9 169° | 0.00 |
| 2 | O1-C2-O3-H10 0°; O1-C2-C4-O5 -3°; C2-C4-O5-C6 -73°; C4-O5-C6-O7 -5°; O5-C6-C8-Cl9 -48° | 1.03 |
| 3 | O1-C2-O3-H10 -3°; O1-C2-C4-O5 168°; C2-C4-O5-C6 -70°; C4-O5-C6-O7 -2°; O5-C6-C8-Cl9 177° | 1.07 |
| 4 | O1-C2-O3-H10 2°; O1-C2-C4-O5 -169°; C2-C4-O5-C6 69°; C4-O5-C6-O7 2°; O5-C6-C8-Cl9 62° | 1.60 |
| 5 | O1-C2-O3-H10 0°; O1-C2-C4-O5 1°; C2-C4-O5-C6 180°; C4-O5-C6-O7 0°; O5-C6-C8-Cl9 180° | 2.01 |

**CC#CCC(=O)CCC#N**

| conformer | shape | energy above the lowest (kcal/mol) |
| --- | --- | --- |
| 1 | C3-C4-C5-O6 -151°; C4-C5-C7-C8 173°; C5-C7-C8-C9 179° | 0.00 |
| 2 | C3-C4-C5-O6 -150°; C4-C5-C7-C8 172°; C5-C7-C8-C9 180° | 0.03 |
| 3 | C3-C4-C5-O6 -115°; C4-C5-C7-C8 -139°; C5-C7-C8-C9 74° | 0.46 |
| 4 | C3-C4-C5-O6 -142°; C4-C5-C7-C8 165°; C5-C7-C8-C9 -71° | 0.60 |